**Bond dissociation enthalpies, calculated (isolated molecules, 298.15 K, ±0.5 kcal/mol)**

**Fc1ncccc1Br**

| bond | radicals formed | bond dissociation enthalpy (kcal/mol) |
| --- | --- | --- |
| C-F | [F] (fluorine atom) + Brc1[c]nccc1 | 125.2 |
| C-Br | Fc1[c]cccn1 + [Br] (bromine atom) | 81.2 |
| C-H | Fc1n[c]ccc1Br + [H] (hydrogen atom) | 109.5 |
| C-H | Fc1nc[c]cc1Br + [H] (hydrogen atom) | 114.7 |
| C-H | Fc1ncc[c]c1Br + [H] (hydrogen atom) | 114.1 |

**CC(=O)N(C)CB(O)O**

| bond | radicals formed | bond dissociation enthalpy (kcal/mol) |
| --- | --- | --- |
| C-C | [CH3] (methyl radical) + CN([C]=O)CB(O)O | 88.3 |
| C-N | C[C]=O (acetyl radical) + C[N]CB(O)O | 91.0 |
| C-N | CC(=O)[N]CB(O)O + [CH3] (methyl radical) | 85.7 |
| C-N | C[N]C(C)=O + [CH2]B(O)O | 87.6 |
| C-B | [CH2]N(C)C(C)=O + O[B]O | 97.7 |
| B-O | CC(=O)N(C)C[B]O + [OH] (hydroxyl radical) | 150.1 |
| C-H | [CH2]C(=O)N(C)CB(O)O + [H] (hydrogen atom) | 98.8 |
| C-H | [CH2]N(CB(O)O)C(C)=O + [H] (hydrogen atom) | 92.0 |
| C-H | CC(=O)N(C)[CH]B(O)O + [H] (hydrogen atom) | 87.4 |
| O-H | CC(=O)N(C)CB([O])O + [H] (hydrogen atom) | 113.3 |

**CSC(=O)CO**

| bond | radicals formed | bond dissociation enthalpy (kcal/mol) |
| --- | --- | --- |
| C-S | [CH3] (methyl radical) + O=C([S])CO | 78.3 |
| C-S | C[S] + O=[C]CO | 76.3 |
| C-C | CS[C]=O + [CH2]O | 80.0 |
| C-O | [CH2]C(=O)SC + [OH] (hydroxyl radical) | 89.3 |
| C-H | [CH2]SC(=O)CO + [H] (hydrogen atom) | 96.2 |
| C-H | CSC(=O)[CH]O + [H] (hydrogen atom) | 82.3 |
| O-H | CSC(=O)C[O] + [H] (hydrogen atom) | 107.3 |

**CC(=O)ONCCN**

| bond | radicals formed | bond dissociation enthalpy (kcal/mol) |
| --- | --- | --- |
| C-C | [CH3] (methyl radical) + NCCNO[C]=O | 94.3 |
| C-O | C[C]=O (acetyl radical) + NCCN[O] | 69.6 |
| N-O | CC([O])=O + [NH]CCN | 57.2 |
| C-N | CC(=O)O[NH] + [CH2]CN | 77.1 |
| C-C | [CH2]NOC(C)=O + [CH2]N | 80.2 |
| C-N | [CH2]CNOC(C)=O + [NH2] (amino radical) | 87.6 |
| C-H | [CH2]C(=O)ONCCN + [H] (hydrogen atom) | 99.2 |
| N-H | CC(=O)O[N]CCN + [H] (hydrogen atom) | 88.7 |
| C-H | CC(=O)ON[CH]CN + [H] (hydrogen atom) | 95.4 |
| C-H | CC(=O)ONC[CH]N + [H] (hydrogen atom) | 91.9 |
| N-H | CC(=O)ONCC[NH] + [H] (hydrogen atom) | 101.1 |

**C=CCSCSC**

| bond | radicals formed | bond dissociation enthalpy (kcal/mol) |
| --- | --- | --- |
| C-C | [CH]=C (vinyl radical) + [CH2]SCSC | 93.5 |
| C-S | [CH2]C=C (allyl radical) + CSC[S] | 59.5 |
| C-S | C=CC[S] + [CH2]SC | 67.3 |
| C-S | [CH2]SCC=C + C[S] | 65.8 |
| C-S | C=CCSC[S] + [CH3] (methyl radical) | 72.6 |
| C-H | [CH]=CCSCSC + [H] (hydrogen atom) | 109.9 |
| C-H | C=[C]CSCSC + [H] (hydrogen atom) | 107.4 |
| C-H | C=C[CH]SCSC + [H] (hydrogen atom) | 84.0 |
| C-H | C=CCS[CH]SC + [H] (hydrogen atom) | 89.3 |
| C-H | [CH2]SCSCC=C + [H] (hydrogen atom) | 92.6 |

**OCCc1ncc[nH]1**

| bond | radicals formed | bond dissociation enthalpy (kcal/mol) |
| --- | --- | --- |
| C-O | [OH] (hydroxyl radical) + [CH2]Cc1ncc[nH]1 | 97.8 |
| C-C | [CH2]O + [CH2]c1ncc[nH]1 | 78.3 |
| C-C | [CH2]CO + [c]1ncc[nH]1 | 113.1 |
| O-H | [O]CCc1ncc[nH]1 + [H] (hydrogen atom) | 106.7 |
| C-H | O[CH]Cc1ncc[nH]1 + [H] (hydrogen atom) | 94.3 |
| C-H | OC[CH]c1ncc[nH]1 + [H] (hydrogen atom) | 90.5 |
| C-H | OCCc1n[c]c[nH]1 + [H] (hydrogen atom) | 118.1 |
| C-H | OCCc1nc[c][nH]1 + [H] (hydrogen atom) | 120.7 |
| N-H | OCCC1=NC=C[N]1 + [H] (hydrogen atom) | 94.3 |

**C=CC1CC(=O)OC1=O**

| bond | radicals formed | bond dissociation enthalpy (kcal/mol) |
| --- | --- | --- |
| C-C | [CH]=C (vinyl radical) + O=C1[CH]CC(=O)O1 | 93.8 |
| C-H | [CH]=CC1CC(=O)OC1=O + [H] (hydrogen atom) | 110.9 |
| C-H | C=[C]C1CC(=O)OC1=O + [H] (hydrogen atom) | 109.2 |
| C-H | C=C[C]1CC(=O)OC1=O + [H] (hydrogen atom) | 78.5 |
| C-H | C=CC1[CH]C(=O)OC1=O + [H] (hydrogen atom) | 95.3 |

**OC([SiH3])S**

| bond | radicals formed | bond dissociation enthalpy (kcal/mol) |
| --- | --- | --- |
| C-O | [OH] (hydroxyl radical) + [SiH3][CH]S | 81.9 |
| C-Si | O[CH]S + [SiH3] | 76.1 |
| C-S | O[CH][SiH3] + [SH] (sulfanyl radical) | 67.9 |
| O-H | [O]C([SiH3])S + [H] (hydrogen atom) | 96.8 |
| C-H | O[C]([SiH3])S + [H] (hydrogen atom) | 87.5 |
| Si-H | OC([SiH2])S + [H] (hydrogen atom) | 92.9 |
| S-H | OC([SiH3])[S] + [H] (hydrogen atom) | 84.4 |